**Deprotonation enthalpies (calculated, isolated molecules, 298.15 K, ±2 kJ/mol)**

N#CC1CC1NC(=O)O:

ion formed: atom, deprotonation enthalpy (kJ/mol)
N#CC1CC1NC(=O)[O-]: O, 1399
N#CC1CC1[N-]C(=O)O: N, 1435
N#C[C-]1CC1NC(=O)O: C, 1519

CC(=O)Oc1ccc(S(C)=O)cc1:

[CH2-]C(=O)Oc1ccc(S(C)=O)cc1: C, 1487
[CH2-]S(=O)c1ccc(OC(C)=O)cc1: C, 1536